Calculated conformers (isolated molecules, atoms numbered as in the SMILES, hydrogens last, ±0.4 kJ/mol):

C#C[C@@H](C)CCC(C)C:

conformer: shape | relative energy (kJ/mol)
1: C2-C3-C5-C6 55°; C3-C5-C6-C7 57°; C5-C6-C7-C8 57° | 0.0
2: C2-C3-C5-C6 63°; C3-C5-C6-C7 -176°; C5-C6-C7-C8 -61° | 0.2
3: C2-C3-C5-C6 62°; C3-C5-C6-C7 175°; C5-C6-C7-C8 63° | 0.3
4: C2-C3-C5-C6 174°; C3-C5-C6-C7 -170°; C5-C6-C7-C8 175° | 2.8
5: C2-C3-C5-C6 178°; C3-C5-C6-C7 -56°; C5-C6-C7-C8 180° | 3.1

CP(C)C1=CCC[C@@H]1C1CCC1:

1: C1-P2-C4-C5 -12°; C7-C8-C9-C10 164° | 0.0
2: C1-P2-C4-C5 -19°; C7-C8-C9-C10 59° | 1.0
3: C1-P2-C4-C5 -128°; C7-C8-C9-C10 -176° | 3.8
4: C1-P2-C4-C5 -24°; C7-C8-C9-C10 71° | 4.8

[SiH3]/C=C/OCCc1ccccc1:

1: C2-C3-O4-C5 0°; C3-O4-C5-C6 180°; O4-C5-C6-C7 180°; C5-C6-C7-C8 89° | 0.0
2: C2-C3-O4-C5 0°; C3-O4-C5-C6 180°; O4-C5-C6-C7 -66°; C5-C6-C7-C8 -87° | 1.7
3: C2-C3-O4-C5 0°; C3-O4-C5-C6 178°; O4-C5-C6-C7 -67°; C5-C6-C7-C8 85° | 1.7
4: C2-C3-O4-C5 1°; C3-O4-C5-C6 81°; O4-C5-C6-C7 179°; C5-C6-C7-C8 88° | 3.9
5: C2-C3-O4-C5 1°; C3-O4-C5-C6 78°; O4-C5-C6-C7 60°; C5-C6-C7-C8 91° | 6.0

[SiH3]/C=C\OCCc1ccccc1:

1: C2-C3-O4-C5 171°; C3-O4-C5-C6 -96°; O4-C5-C6-C7 64°; C5-C6-C7-C8 83° | 0.0
2: C2-C3-O4-C5 -166°; C3-O4-C5-C6 75°; O4-C5-C6-C7 63°; C5-C6-C7-C8 -85° | 1.3
3: C2-C3-O4-C5 -167°; C3-O4-C5-C6 79°; O4-C5-C6-C7 178°; C5-C6-C7-C8 88° | 2.3
4: C2-C3-O4-C5 176°; C3-O4-C5-C6 175°; O4-C5-C6-C7 -180°; C5-C6-C7-C8 -95° | 2.4
5: C2-C3-O4-C5 -157°; C3-O4-C5-C6 80°; O4-C5-C6-C7 -179°; C5-C6-C7-C8 90° | 2.5

CC(=O)OCOC(=O)[C@@H](O)Cl:

1: C1-C2-O4-C5 -179°; C2-O4-C5-O6 83°; O4-C5-O6-C7 82°; C5-O6-C7-O8 -2°; O6-C7-C9-O10 159°; hydrogen bond O10-H···O8 2.18 Å | 0.0
2: C1-C2-O4-C5 179°; C2-O4-C5-O6 -80°; O4-C5-O6-C7 -179°; C5-O6-C7-O8 -1°; O6-C7-C9-O10 160°; hydrogen bond O10-H···O8 2.16 Å | 2.6
3: C1-C2-O4-C5 -178°; C2-O4-C5-O6 83°; O4-C5-O6-C7 -174°; C5-O6-C7-O8 -5°; O6-C7-C9-O10 159°; hydrogen bond O10-H···O8 2.17 Å | 4.0
4: C1-C2-O4-C5 180°; C2-O4-C5-O6 180°; O4-C5-O6-C7 83°; C5-O6-C7-O8 0°; O6-C7-C9-O10 161°; hydrogen bond O10-H···O8 2.19 Å | 4.6
5: C1-C2-O4-C5 -177°; C2-O4-C5-O6 78°; O4-C5-O6-C7 82°; C5-O6-C7-O8 7°; O6-C7-C9-O10 -35° | 5.1

O=C(Cc1ccc([N+](=O)[O-])cc1)[C@@H](O)CO:

1: O1-C2-C3-C4 124°; C2-C3-C4-C5 -58°; C6-C7-N8-O9 -180°; O1-C2-C13-O14 8°; C2-C13-O14-H24 -11°; hydrogen bond O14-H···O1 1.98 Å | 0.0
2: O1-C2-C3-C4 -83°; C2-C3-C4-C5 56°; C6-C7-N8-O9 0°; O1-C2-C13-O14 2°; C2-C13-O14-H24 -6°; hydrogen bond O14-H···O1 1.99 Å | 1.6
3: O1-C2-C3-C4 -103°; C2-C3-C4-C5 70°; C6-C7-N8-O9 -1°; O1-C2-C13-O14 -122°; C2-C13-O14-H24 86°; hydrogen bond O14-H···O16 2.23 Å; hydrogen bond O16-H···O1 2.24 Å | 6.2
4: O1-C2-C3-C4 120°; C2-C3-C4-C5 111°; C6-C7-N8-O9 0°; O1-C2-C13-O14 -3°; C2-C13-O14-H24 4°; hydrogen bond O14-H···O1 2.00 Å; hydrogen bond O16-H···O14 2.24 Å | 6.6
5: O1-C2-C3-C4 18°; C2-C3-C4-C5 106°; C6-C7-N8-O9 -1°; O1-C2-C13-O14 -4°; C2-C13-O14-H24 4°; hydrogen bond O14-H···O1 2.00 Å | 7.5